Distorted molecules: calculated positions (Å) and forces (eV/Å, ±0.009); atoms in the order of the SMILES, hydrogens last

**C=CCOC(=N)CC#CC**

Energy above the relaxed shape: 0.152 eV

atom	x (Å)	y (Å)	z (Å)	Fx (eV/Å)	Fy (eV/Å)	Fz (eV/Å)
C1	-0.433	2.845	-2.987	0.005	-0.021	0.078
C2	-0.343	1.581	-3.392	0.181	0.781	3.599
C3	-0.170	0.394	-2.507	-0.021	0.072	0.054
O4	-0.137	0.819	-1.147	0.001	-0.011	-0.023
C5	0.010	-0.163	-0.240	0.007	-0.031	0.019
N6	0.115	-1.379	-0.574	-0.007	0.027	0.002
C7	0.022	0.441	1.147	0.008	-0.016	0.008
C8	0.170	-0.553	2.203	-0.004	0.038	-0.042
C9	0.295	-1.402	3.050	0.005	-0.032	0.037
C10	0.446	-2.413	4.092	0.014	0.014	0.008
H11	-0.385	3.102	-1.940	-0.001	0.022	0.014
H12	-0.558	3.644	-3.702	-0.002	0.005	-0.011
H13	-0.392	1.365	-4.365	-0.181	-0.818	-3.739
H14	0.753	-0.139	-2.741	0.012	-0.012	0.000
H15	-0.986	-0.318	-2.642	0.001	-0.005	0.004
H16	0.215	-1.945	0.263	0.003	-0.008	0.004
H17	0.834	1.168	1.188	0.000	0.002	0.000
H18	-0.903	1.005	1.275	-0.004	0.000	0.002
H19	1.492	-2.684	4.219	-0.016	0.003	-0.004
H20	-0.112	-3.313	3.840	-0.003	-0.004	-0.001
H21	0.073	-2.038	5.044	0.003	-0.007	-0.008

**C=C[C@H](OC/C=C\CC(=O)O)[C@@H]1CO1**

Energy above the relaxed shape: 7.333 eV

atom	x (Å)	y (Å)	z (Å)	Fx (eV/Å)	Fy (eV/Å)	Fz (eV/Å)
C1	1.336	3.002	0.969	-4.544	1.433	3.910
C2	0.120	2.491	1.439	4.871	-0.386	-2.352
C3	-0.255	1.206	0.933	-0.169	-5.775	-3.521
O4	-1.668	1.156	0.687	0.404	2.128	0.605
C5	-2.133	0.216	-0.243	-2.601	-3.273	7.430
C6	-1.584	0.259	-1.467	0.542	1.916	-8.168
C7	-0.892	-0.655	-2.244	-3.578	7.101	-3.034
C8	-0.529	-1.918	-1.900	5.529	2.952	11.980
C9	1.009	-1.925	-1.347	0.242	9.880	-5.320
O10	1.809	-0.913	-1.428	-3.298	-1.431	1.600
O11	1.556	-2.993	-1.334	2.040	-8.804	1.644
C12	0.034	-0.211	1.894	-5.937	13.876	3.718
C13	1.313	-0.628	1.890	4.115	-3.614	1.482
O14	0.101	-1.325	1.376	0.093	-6.778	-2.944
H15	1.644	3.950	1.397	0.409	-0.178	-0.108
H16	1.822	2.597	0.184	1.432	-1.276	-2.419
H17	-0.349	2.768	2.304	-1.173	1.438	1.890
H18	0.311	0.857	-0.116	-1.090	1.301	2.469
H19	-3.252	0.367	-0.199	1.132	-0.144	-0.489
H20	-1.958	-0.789	0.296	-0.434	0.818	-1.014
H21	-2.108	1.225	-2.014	2.171	-2.186	0.740
H22	-0.843	-0.238	-3.366	0.374	-1.418	2.489
H23	-0.730	-2.093	-0.656	-1.069	0.016	-3.140
H24	-0.673	-2.682	-2.404	-1.469	-7.003	-4.711
H25	2.448	-2.917	-0.970	0.108	0.209	-0.331
H26	-0.628	0.186	2.830	1.421	-2.067	-1.447
H27	2.003	-0.500	1.102	0.507	0.829	-0.744
H28	1.695	-1.201	2.741	-0.028	0.438	-0.213

**CS(=O)(=O)[C@H]1COC(=O)[C@H]1C=O**

Energy above the relaxed shape: 1.127 eV

atom	x (Å)	y (Å)	z (Å)	Fx (eV/Å)	Fy (eV/Å)	Fz (eV/Å)
C1	0.226	2.441	0.451	3.005	0.415	0.739
S2	-0.352	0.935	1.050	-3.744	-0.337	-5.675
O3	-0.282	0.859	2.416	0.891	-0.080	4.869
O4	-1.670	0.770	0.431	1.145	-0.025	0.525
C5	0.678	-0.303	0.301	0.185	-0.167	-1.009
C6	0.634	-1.569	1.168	0.714	0.556	2.002
O7	-0.467	-2.366	0.717	0.805	0.079	0.660
C8	-0.767	-2.047	-0.523	0.080	1.794	-2.228
O9	-1.621	-2.547	-1.173	-0.802	-0.823	-0.278
C10	0.117	-0.875	-1.100	-1.217	1.257	4.185
C11	-0.537	0.111	-2.055	-1.758	-3.820	2.041
O12	-0.130	1.143	-2.376	2.564	4.116	-1.157
H13	1.274	2.601	0.882	-1.339	-0.088	-0.529
H14	-0.418	3.192	0.850	-0.540	0.490	0.096
H15	0.300	2.434	-0.626	-0.284	-0.011	-0.170
H16	1.669	0.180	0.264	-0.183	-0.622	-0.130
H17	0.392	-1.278	2.284	0.873	-0.863	-2.182
H18	1.621	-2.108	1.022	-1.292	0.329	0.507
H19	0.934	-1.296	-1.530	2.441	-1.365	-1.596
H20	-1.491	-0.201	-2.372	-1.543	-0.832	-0.668

**C=CO[C@H](/C=C\c1ccc(C)cc1)OC**

Energy above the relaxed shape: 0.467 eV

atom	x (Å)	y (Å)	z (Å)	Fx (eV/Å)	Fy (eV/Å)	Fz (eV/Å)
C1	3.600	-0.990	-1.459	0.573	-1.226	1.200
C2	3.421	-1.949	-0.533	0.155	0.590	-0.228
O3	2.269	-2.359	0.081	0.287	-0.005	-0.367
C4	1.124	-1.607	-0.185	-0.217	1.211	-0.981
C5	0.120	-1.990	0.811	-0.528	-0.944	1.451
C6	-0.802	-1.202	1.406	-0.235	-1.566	-0.083
C7	-1.151	0.154	1.099	0.700	1.864	-3.236
C8	-1.651	0.996	2.061	0.057	-1.790	1.810
C9	-1.909	2.301	1.891	-0.431	3.081	-1.827
C10	-1.727	2.908	0.596	-0.202	-0.937	1.247
C11	-2.019	4.353	0.368	-0.624	0.419	0.416
C12	-1.259	2.096	-0.432	0.021	-0.114	0.258
C13	-0.954	0.764	-0.221	-0.256	-1.618	1.988
O14	0.669	-1.743	-1.524	0.727	1.176	-0.031
C15	0.269	-3.009	-1.883	-0.828	-1.855	0.098
H16	2.797	-0.480	-1.885	-1.004	0.776	-0.659
H17	4.612	-0.751	-1.736	0.011	-0.048	-0.113
H18	4.253	-2.483	-0.121	0.239	-0.221	0.113
H19	1.332	-0.525	-0.142	0.210	-0.345	0.194
H20	0.230	-3.021	1.193	-0.150	0.646	-0.271
H21	-1.429	-1.703	2.165	0.457	0.419	-0.267
H22	-1.793	0.550	3.036	-0.118	0.089	0.228
H23	-2.280	2.938	2.701	0.147	-0.396	-0.244
H24	-3.038	4.630	0.739	0.790	-0.234	-0.346
H25	-1.300	4.944	0.944	-0.118	0.133	-0.211
H26	-1.946	4.611	-0.693	0.004	0.011	0.271
H27	-1.120	2.506	-1.415	0.000	0.172	-0.283
H28	-0.624	0.106	-1.013	0.008	0.230	-0.169
H29	-0.673	-3.261	-1.348	0.470	-0.146	-0.309
H30	0.069	-3.082	-2.962	0.178	0.431	0.400
H31	1.042	-3.759	-1.640	-0.322	0.194	-0.049